Enthalpies of homolysis (calculated, gas phase, 298.15 K, ±2 kJ/mol)

**CCN1CCC(C(C)(C)C)C1**

bond,radicals formed,enthalpy of homolysis (kJ/mol)
C-C,[CH3] + [CH2]N1CCC(C(C)(C)C)C1,342.4
C-N,[CH2]C + CC(C)(C)C1CC[N]C1,327.2
C-C,CCN1C[CH]CC1 + C[C](C)C,348.8
C-C,CCN1CCC([C](C)C)C1 + [CH3],362.2
C-H,[CH2]CN1CCC(C(C)(C)C)C1 + [H],424.6
C-H,C[CH]N1CCC(C(C)(C)C)C1 + [H],385.3
C-H,CCN1[CH]CC(C(C)(C)C)C1 + [H],381.2
C-H,CCN1C[CH]C(C(C)(C)C)C1 + [H],407.7
C-H,CCN1CC[C](C(C)(C)C)C1 + [H],399.1
C-H,[CH2]C(C)(C)C1CCN(CC)C1 + [H],423.8
C-H,CCN1[CH]C(C(C)(C)C)CC1 + [H],377.9

**OCCc1ocnc1Cl**

bond,radicals formed,enthalpy of homolysis (kJ/mol)
C-O,[OH] + [CH2]Cc1ocnc1Cl,397.3
C-C,[CH2]O + [CH2]c1ocnc1Cl,300.6
C-C,[CH2]CO + Clc1[c]ocn1,488.9
C-Cl,OCCc1[c]nco1 + [Cl],422.3
O-H,[O]CCc1ocnc1Cl + [H],442.1
C-H,O[CH]Cc1ocnc1Cl + [H],400.3
C-H,OC[CH]c1ocnc1Cl + [H],362.8
C-H,OCCc1o[c]nc1Cl + [H],498.1

**CCc1cncc(C(C)C)c1**

bond,radicals formed,enthalpy of homolysis (kJ/mol)
C-C,[CH3] + [CH2]c1cncc(C(C)C)c1,325.8
C-C,[CH2]C + CC(C)c1c[c]cnc1,429.2
C-C,CCc1c[c]cnc1 + C[CH]C,423.8
C-C,C[CH]c1cncc(CC)c1 + [CH3],320.7
C-H,[CH2]Cc1cncc(C(C)C)c1 + [H],425.3
C-H,C[CH]c1cncc(C(C)C)c1 + [H],368.2
C-H,CCc1[c]ncc(C(C)C)c1 + [H],447.1
C-H,CCc1cn[c]c(C(C)C)c1 + [H],445.4
C-H,CCc1cncc([C](C)C)c1 + [H],364.7
C-H,[CH2]C(C)c1cncc(CC)c1 + [H],425.2
C-H,CCc1[c]c(C(C)C)cnc1 + [H],464.7

**CCC(O)CC**

bond,radicals formed,enthalpy of homolysis (kJ/mol)
C-C,[CH3] + [CH2]C(O)CC,376.3
C-C,[CH2]C + CC[CH]O,360.3
C-O,CC[CH]CC + [OH],400.0
C-H,[CH2]CC(O)CC + [H],421.0
C-H,C[CH]C(O)CC + [H],414.4
C-H,CC[C](O)CC + [H],395.6
O-H,CCC([O])CC + [H],441.3

**FC(F)(F)CC#CCC(F)(F)F**

bond,radicals formed,enthalpy of homolysis (kJ/mol)
C-F,[F] + F[C](F)CC#CCC(F)(F)F,533.9
C-C,F[C](F)F + [CH2]C#CCC(F)(F)F,367.0
C-C,[CH2]C(F)(F)F + [C]#CCC(F)(F)F,528.3
C-H,FC(F)(F)[CH]C#CCC(F)(F)F + [H],386.5

**CC(C)N1CCNCC1**

bond,radicals formed,enthalpy of homolysis (kJ/mol)
C-C,[CH3] + C[CH]N1CCNCC1,338.7
C-N,C[CH]C + C1CNCC[N]1,325.4
C-H,[CH2]C(C)N1CCNCC1 + [H],425.5
C-H,C[C](C)N1CCNCC1 + [H],384.9
C-H,CC(C)N1[CH]CNCC1 + [H],383.3
C-H,CC(C)N1C[CH]NCC1 + [H],389.5
N-H,CC(C)N1CC[N]CC1 + [H],398.0

**c1nc2nnncc2s1**

bond,radicals formed,enthalpy of homolysis (kJ/mol)
C-H,[c]1nc2nnncc2s1 + [H],465.6
C-H,[c]1nnnc2ncsc12 + [H],445.2

**N#CCNC(C(N)=O)C(=O)O**

bond,radicals formed,enthalpy of homolysis (kJ/mol)
C-C,[C]#N + [CH2]NC(C(N)=O)C(=O)O,463.7
C-N,[CH2]C#N + [NH]C(C(N)=O)C(=O)O,307.0
C-N,N#CC[NH] + NC(=O)[CH]C(=O)O,334.6
C-C,N#CCN[CH]C(=O)O + N[C]=O,302.0
C-N,N#CCNC([C]=O)C(=O)O + [NH2],447.1
C-C,N#CCN[CH]C(N)=O + O=[C]O,326.2
C-O,N#CCNC([C]=O)C(N)=O + [OH],477.7
C-H,N#C[CH]NC(C(N)=O)C(=O)O + [H],349.8
N-H,N#CC[N]C(C(N)=O)C(=O)O + [H],410.9
C-H,N#CCN[C](C(N)=O)C(=O)O + [H],330.5
N-H,N#CCNC(C([NH])=O)C(=O)O + [H],488.2
O-H,N#CCNC(C(N)=O)C([O])=O + [H],479.6